Conformers, computed (gas phase, atoms numbered as in the SMILES, hydrogens last, from a machine-learned potential, ±0.4 kJ/mol):

COC(=O)c1cnccc1C(F)(F)F:

conformer: shape | energy above the lowest (kJ/mol)
1: C1-O2-C3-O4 4°; O2-C3-C5-C6 -138°; C9-C10-C11-F12 -138° | 0.0
2: C1-O2-C3-O4 1°; O2-C3-C5-C6 34°; C9-C10-C11-F12 -133° | 1.5

O=S(=O)(CCl)NCCO:

1: O1-S2-C4-Cl5 172°; O1-S2-N6-C7 -62°; S2-N6-C7-C8 61°; N6-C7-C8-O9 -80°; C7-C8-O9-H17 84°; hydrogen bond O9-H···O1 1.95 Å | 0.0
2: O1-S2-C4-Cl5 172°; O1-S2-N6-C7 143°; S2-N6-C7-C8 172°; N6-C7-C8-O9 59°; C7-C8-O9-H17 -174° | 4.2
3: O1-S2-C4-Cl5 -169°; O1-S2-N6-C7 50°; S2-N6-C7-C8 -152°; N6-C7-C8-O9 63°; C7-C8-O9-H17 -48° | 4.4
4: O1-S2-C4-Cl5 57°; O1-S2-N6-C7 -10°; S2-N6-C7-C8 92°; N6-C7-C8-O9 55°; C7-C8-O9-H17 80° | 5.2
5: O1-S2-C4-Cl5 171°; O1-S2-N6-C7 150°; S2-N6-C7-C8 -86°; N6-C7-C8-O9 79°; C7-C8-O9-H17 -34°; hydrogen bond O9-H···O3 1.99 Å | 6.0

C#C/C=C/C=C/C=C\Oc1ccccc1:

1: C3-C4-C5-C6 -180°; C5-C6-C7-C8 -179°; C7-C8-O9-C10 -155°; C8-O9-C10-C11 31° | 0.0
2: C3-C4-C5-C6 -180°; C5-C6-C7-C8 4°; C7-C8-O9-C10 160°; C8-O9-C10-C11 148° | 8.6
3: C3-C4-C5-C6 -21°; C5-C6-C7-C8 -179°; C7-C8-O9-C10 -155°; C8-O9-C10-C11 30° | 13.8

C#C/C=C/C=C\C=C\Oc1ccccc1:

1: C3-C4-C5-C6 180°; C5-C6-C7-C8 180°; C7-C8-O9-C10 -157°; C8-O9-C10-C11 31° | 0.0
2: C3-C4-C5-C6 -180°; C5-C6-C7-C8 178°; C7-C8-O9-C10 -1°; C8-O9-C10-C11 90° | 1.0
3: C3-C4-C5-C6 180°; C5-C6-C7-C8 179°; C7-C8-O9-C10 0°; C8-O9-C10-C11 85° | 1.1
4: C3-C4-C5-C6 -170°; C5-C6-C7-C8 41°; C7-C8-O9-C10 157°; C8-O9-C10-C11 -26° | 11.9

NCOc1nsc(Cl)n1:

1: H10-N1-C2-O3 66°; N1-C2-O3-C4 -72°; C2-O3-C4-N5 1° | 0.0
2: H10-N1-C2-O3 -61°; N1-C2-O3-C4 180°; C2-O3-C4-N5 0° | 4.7
3: H10-N1-C2-O3 -67°; N1-C2-O3-C4 72°; C2-O3-C4-N5 180° | 5.6
4: H10-N1-C2-O3 -61°; N1-C2-O3-C4 180°; C2-O3-C4-N5 180° | 11.2
5: H10-N1-C2-O3 102°; N1-C2-O3-C4 -70°; C2-O3-C4-N5 -3° | 13.6

N[C@@H]1CCCCCC[C@H]1Cc1ncccn1:

1: H17-N1-C2-C3 -49°; C8-C9-C10-C11 74°; C9-C10-C11-N12 -87° | 0.0
2: H17-N1-C2-C3 63°; C8-C9-C10-C11 -62°; C9-C10-C11-N12 110° | 0.1
3: H17-N1-C2-C3 -58°; C8-C9-C10-C11 -58°; C9-C10-C11-N12 108° | 1.5
4: H17-N1-C2-C3 -49°; C8-C9-C10-C11 -154°; C9-C10-C11-N12 60° | 3.4
5: H17-N1-C2-C3 60°; C8-C9-C10-C11 -65°; C9-C10-C11-N12 -51° | 4.0